Calculated deprotonation enthalpies of CP(C)(=O)c1ccc(CO)cc1 (gas phase, 298.15 K, ±0.5 kcal/mol):

ion formed	atom	deprotonation enthalpy (kcal/mol)
CP(C)(=O)c1ccc(C[O-])cc1	O	362.8